## Length of the C-Si bond by substituent (calculated, isolated molecules)

substituent: molecule; length of the C-Si bond (Å)
H: C[SiH2]Br; 1.851
propargyl: C#CCC[SiH2]Br; 1.864
4-chlorophenyl: Clc1ccc(C[SiH2]Br)cc1; 1.867
4-nitrophenyl: O=[N+]([O-])c1ccc(C[SiH2]Br)cc1; 1.872
methylsulfonyl: CS(=O)(=O)C[SiH2]Br; 1.884